Computed reaction thermochemistry (isolated molecules, 298.15 K, from a machine-learned potential, ±0.8 kcal/mol)

reaction: heat of reaction (kcal/mol)
- ClC(Nc1ccnnc1)C1CCC1 + Cl → c1cc(NCC2CCC2)cnn1 + ClCl: 34.0
- CCC(C)CNc1ccnnc1 → c1cc(NCC2CCC2)cnn1 + [H][H]: 35.0
- CC1CCC1 + CNc1ccnnc1 → c1cc(NCC2CCC2)cnn1 + C: -4.8
- Clc1cc(NCC2CCC2)cnn1 + Cl → c1cc(NCC2CCC2)cnn1 + ClCl: 30.1
- ClC1CC(CNc2ccnnc2)C1 + Cl → c1cc(NCC2CCC2)cnn1 + ClCl: 31.5
- Clc1cnncc1NCC1CCC1 + Cl → c1cc(NCC2CCC2)cnn1 + ClCl: 29.6
- CCCCCNc1ccnnc1 → c1cc(NCC2CCC2)cnn1 + [H][H]: 33.6
- O=[N+]([O-])c1cnncc1NCC1CCC1 + O → c1cc(NCC2CCC2)cnn1 + O[N+](=O)[O-]: 30.0
- ClC1(CNc2ccncn2)CCCC1 + Cl → c1cc(NCC2CCCC2)ncn1 + ClCl: 35.8
- CC1CCCC1 + CNc1ccncn1 → c1cc(NCC2CCCC2)ncn1 + C: -4.3
- O=[N+]([O-])c1cncnc1NCC1CCCC1 + O → c1cc(NCC2CCCC2)ncn1 + O[N+](=O)[O-]: 31.2
- Clc1nccc(NCC2CCCC2)n1 + Cl → c1cc(NCC2CCCC2)ncn1 + ClCl: 31.5
- O=[N+]([O-])c1nccc(NCC2CCCC2)n1 + O → c1cc(NCC2CCCC2)ncn1 + O[N+](=O)[O-]: 27.9
- ClC(Nc1ccncn1)C1CCCC1 + Cl → c1cc(NCC2CCCC2)ncn1 + ClCl: 33.3
- Clc1cncnc1NCC1CCCC1 + Cl → c1cc(NCC2CCCC2)ncn1 + ClCl: 30.1